Conformers of C[S@@](=O)CC(=O)O/N=C/c1cccs1, calculated (gas phase, atoms numbered as in the SMILES, hydrogens last, ±0.004 eV)

conformer: shape, ΔE (eV)
- 1: C1-S2-C4-C5 71°; S2-C4-C5-O6 -101°; C4-C5-O7-N8 -1°; C5-O7-N8-C9 -177°; N8-C9-C10-C11 178°, 0.000
- 2: C1-S2-C4-C5 -63°; S2-C4-C5-O6 86°; C4-C5-O7-N8 -179°; C5-O7-N8-C9 -155°; N8-C9-C10-C11 -179°, 0.003
- 3: C1-S2-C4-C5 74°; S2-C4-C5-O6 -83°; C4-C5-O7-N8 -179°; C5-O7-N8-C9 171°; N8-C9-C10-C11 178°, 0.006
- 4: C1-S2-C4-C5 76°; S2-C4-C5-O6 -77°; C4-C5-O7-N8 -175°; C5-O7-N8-C9 -173°; N8-C9-C10-C11 -178°, 0.006
- 5: C1-S2-C4-C5 71°; S2-C4-C5-O6 -6°; C4-C5-O7-N8 1°; C5-O7-N8-C9 -180°; N8-C9-C10-C11 180°, 0.015